## Tautomeric equilibria (calculated, isolated molecules, 298.15 K, ±0.6 kcal/mol)

{"tautomer_a": "COC(=O)CC=CC(=O)CC(F)(F)F", "tautomer_b": "COC(O)=CC=CC(=O)CC(F)(F)F", "delta_h_a_to_b_kcal_per_mol": 16.5, "delta_g_a_to_b_kcal_per_mol": 17.2}
{"tautomer_a": "COC(=O)CC=CC(=O)CC(F)(F)F", "tautomer_b": "COC(=O)C=CCC(O)=CC(F)(F)F", "delta_h_a_to_b_kcal_per_mol": 8.2, "delta_g_a_to_b_kcal_per_mol": 8.5}
{"tautomer_a": "COC(=O)CC=CC(=O)CC(F)(F)F", "tautomer_b": "COC(=O)CC=CC(O)=CC(F)(F)F", "delta_h_a_to_b_kcal_per_mol": 7.3, "delta_g_a_to_b_kcal_per_mol": 7.6}
{"tautomer_a": "COC(=O)CC=CC(=O)CC(F)(F)F", "tautomer_b": "COC(O)=CC=CC(O)=CC(F)(F)F", "delta_h_a_to_b_kcal_per_mol": 27.9, "delta_g_a_to_b_kcal_per_mol": 28.0}